## Bond dissociation enthalpy by substituent (computed, isolated molecules, 298.15 K, from a machine-learned potential, ±2 kJ/mol)

substituent: molecule | product | bond dissociation enthalpy (kJ/mol)
isopropenyl: C=C(C)C[SiH2][N+](=O)[O-] | C=C(C)[CH][SiH2][N+](=O)[O-] + [H] | 365
isopropyl: CC(C)C[SiH2][N+](=O)[O-] | CC(C)[CH][SiH2][N+](=O)[O-] + [H] | 405
cyano: N#CC[SiH2][N+](=O)[O-] | N#C[CH][SiH2][N+](=O)[O-] + [H] | 393
2-furyl: O=[N+]([O-])[SiH2]Cc1ccco1 | O=[N+]([O-])[SiH2][CH]c1ccco1 + [H] | 347
H: C[SiH2][N+](=O)[O-] | [CH2][SiH2][N+](=O)[O-] + [H] | 428

carboxymethyl: COc1ccnc(CC(=O)O)n1 | COc1c[c]nc(CC(=O)O)n1 + [H] | 457
cyano: COc1ccnc(C#N)n1 | COc1c[c]nc(C#N)n1 + [H] | 457
cyclopropyl: COc1ccnc(C2CC2)n1 | COc1c[c]nc(C2CC2)n1 + [H] | 449
H: COc1ccncn1 | COc1c[c]ncn1 + [H] | 452
chloro: COc1ccnc(Cl)n1 | COc1c[c]nc(Cl)n1 + [H] | 455

methylsulfonyl: CC(CCS(C)(=O)=O)OS(=O)(=O)O | CC(C[CH]S(C)(=O)=O)OS(=O)(=O)O + [H] | 414
vinyl: C=CCCC(C)OS(=O)(=O)O | C=C[CH]CC(C)OS(=O)(=O)O + [H] | 355
carboxy: CC(CCC(=O)O)OS(=O)(=O)O | CC(C[CH]C(=O)O)OS(=O)(=O)O + [H] | 397
hydroxy: CC(CCO)OS(=O)(=O)O | CC(C[CH]O)OS(=O)(=O)O + [H] | 403
nitro: CC(CC[N+](=O)[O-])OS(=O)(=O)O | CC(C[CH][N+](=O)[O-])OS(=O)(=O)O + [H] | 411